# Deprotonation enthalpies (computed, gas phase, 298.15 K, ±0.5 kcal/mol)

## OB(O)c1nnns1

ion formed: atom; deprotonation enthalpy (kcal/mol)
- [O-]B(O)c1nnns1: O; 334.5

## OB(O)c1nnon1

- [O-]B(O)c1nnon1: O; 336.9